**Calculated enthalpies of isomers (gas phase, 298.15 K, machine-learned potential, ±0.3 kcal/mol)**

**C15H26N2O2S2Si**

isomer	enthalpy above the lowest of these (kcal/mol)
C[Si](C)(C)Cc1cc(CC(=O)[C@H]2CC[C@@H](NO)CCS2)ns1	0.2
C[Si](C)(C)Cc1cc(CC(=O)[C@H]2CC[C@H](NO)CCS2)ns1	0.0

**C11H21BN2O3**

isomer	enthalpy above the lowest of these (kcal/mol)
CC(=O)N[C@]12CCCC[C@@H]1[C@@H](B(O)O)CCN2	5.5
CC(=O)N[C@]12CCCC[C@H]1[C@H](B(O)O)CCN2	6.0
CC(=O)N[C@]12CCCC[C@@H]1[C@H](B(O)O)CCN2	0.0
CC(=O)N[C@]12CCCC[C@H]1[C@@H](B(O)O)CCN2	1.3

**C10H19NO**

isomer	enthalpy above the lowest of these (kcal/mol)
CO[C@H]1CC[C@H]2CCCC[C@H]2N1	4.4
CO[C@H]1CC[C@H]2CCCC[C@@H]2N1	0.0
CO[C@H]1CC[C@@H]2CCCC[C@H]2N1	2.7
CO[C@H]1CC[C@@H]2CCCC[C@@H]2N1	8.0